Relaxed molecules, computed positions (Å). Atoms in the order of the SMILES, hydrogens last

## OB(O)[C@@H]1CC[C@H](c2ccc(F)cc2)C1

O1: at (-0.499, 1.336, 2.416)
B2: at (-1.458, 1.983, 1.691)
O3: at (-2.417, 2.656, 2.402)
C4: at (-1.464, 1.888, 0.119)
C5: at (-2.435, 0.760, -0.321)
C6: at (-1.545, -0.476, -0.325)
C7: at (-0.259, 0.018, -1.000)
C8: at (0.938, -0.859, -0.750)
C9: at (1.555, -1.550, -1.791)
C10: at (2.651, -2.379, -1.563)
C11: at (3.121, -2.505, -0.273)
F12: at (4.179, -3.302, -0.037)
C13: at (2.539, -1.836, 0.791)
C14: at (1.449, -1.014, 0.543)
C15: at (-0.103, 1.477, -0.498)
H16: at (-0.638, 1.448, 3.359)
H17: at (-3.061, 3.091, 1.844)
H18: at (-1.803, 2.845, -0.288)
H19: at (-3.307, 0.658, 0.326)
H20: at (-2.799, 0.954, -1.332)
H21: at (-1.324, -0.779, 0.702)
H22: at (-1.983, -1.331, -0.839)
H23: at (-0.441, 0.040, -2.076)
H24: at (1.176, -1.441, -2.798)
H25: at (3.134, -2.915, -2.367)
H26: at (2.941, -1.963, 1.786)
H27: at (0.989, -0.481, 1.366)
H28: at (0.173, 2.131, -1.324)
H29: at (0.695, 1.540, 0.239)

Aromatic bonds: C8:C9, C8:C14, C9:C10, C10:C11, C11:C13, C13:C14

Angles: O1–B2–O3 117°, O1–B2–C4 120°, O3–B2–C4 123°, B2–C4–C5 109°, B2–C4–C15 114°, C5–C4–C15 104°, C4–C5–C6 103°, C5–C6–C7 103°, C6–C7–C8 114°, C6–C7–C15 104°, C8–C7–C15 114°, C7–C8–C9 121°, C7–C8–C14 121°, C9–C8–C14 118°, C8–C9–C10 121°, C9–C10–C11 118°, C10–C11–F12 119°, C10–C11–C13 122°, F12–C11–C13 119°, C11–C13–C14 119°, C8–C14–C13 121°, C4–C15–C7 107°

C7 [C@H]: H23, C8, C15 anticlockwise seen from C6

## CC(=O)C[C@@H](C#N)c1cccs1

C1: at (-1.931, 0.686, -2.245)
C2: at (-0.599, 0.888, -1.581)
O3: at (0.450, 0.667, -2.143)
C4: at (-0.635, 1.408, -0.156)
C5: at (0.669, 1.102, 0.593)
C6: at (0.751, 1.938, 1.796)
N7: at (0.778, 2.605, 2.740)
C8: at (0.797, -0.361, 0.923)
C9: at (1.453, -1.312, 0.191)
C10: at (1.302, -2.618, 0.733)
C11: at (0.531, -2.629, 1.859)
S12: at (-0.008, -1.058, 2.275)
H13: at (-1.796, 0.498, -3.305)
H14: at (-2.429, -0.166, -1.780)
H15: at (-2.571, 1.556, -2.091)
H16: at (-1.489, 0.989, 0.379)
H17: at (-0.796, 2.488, -0.212)
H18: at (1.501, 1.369, -0.060)
H19: at (2.004, -1.077, -0.706)
H20: at (1.749, -3.503, 0.309)
H21: at (0.267, -3.468, 2.479)

Double bond: C2=O3
Triple bond: C6#N7
Aromatic bonds: C8:C9, C8:S12, C9:C10, C10:C11, C11:S12

Angles: C1–C2–O3 123°, C1–C2–C4 116°, O3–C2–C4 121°, C2–C4–C5 112°, C4–C5–C6 110°, C4–C5–C8 112°, C6–C5–C8 112°, C5–C6–N7 178°, C5–C8–C9 127°, C5–C8–S12 122°, C9–C8–S12 111°, C8–C9–C10 113°, C9–C10–C11 112°, C10–C11–S12 112°, C8–S12–C11 92°

C5 [C@@H]: H18, C6, C8 clockwise seen from C4

## C[S@@](=O)[C@H]1CCOC1=O

C1: at (-1.388, 1.781, 1.167)
S2: at (0.258, 1.077, 1.133)
O3: at (0.256, -0.095, 2.039)
C4: at (0.246, 0.418, -0.572)
C5: at (1.480, -0.458, -0.764)
C6: at (0.943, -1.850, -0.433)
O7: at (-0.461, -1.809, -0.756)
C8: at (-0.909, -0.544, -0.802)
O9: at (-2.055, -0.261, -1.007)
H10: at (-2.126, 0.997, 1.021)
H11: at (-1.490, 2.235, 2.150)
H12: at (-1.472, 2.540, 0.391)
H13: at (0.172, 1.273, -1.240)
H14: at (2.311, -0.180, -0.118)
H15: at (1.809, -0.407, -1.800)
H16: at (1.386, -2.638, -1.034)
H17: at (1.037, -2.075, 0.625)

Double bonds: S2=O3, C8=O9

Angles: C1–S2–O3 107°, C1–S2–C4 99°, O3–S2–C4 107°, S2–C4–C5 109°, S2–C4–C8 112°, C5–C4–C8 103°, C4–C5–C6 102°, C5–C6–O7 106°, C6–O7–C8 111°, C4–C8–O7 110°, C4–C8–O9 127°, O7–C8–O9 123°

## CS/C=C/[C@@H](O)C=O

C1: at (-1.084, 1.328, -2.885)
S2: at (-0.297, 1.947, -1.387)
C3: at (-0.169, 0.455, -0.490)
C4: at (-0.121, 0.408, 0.843)
C5: at (0.099, -0.875, 1.600)
O6: at (0.065, -2.003, 0.778)
C7: at (1.430, -0.796, 2.318)
O8: at (2.283, -1.636, 2.160)
H9: at (-0.490, 0.527, -3.319)
H10: at (-1.125, 2.158, -3.584)
H11: at (-2.092, 0.978, -2.680)
H12: at (-0.084, -0.457, -1.065)
H13: at (-0.236, 1.308, 1.436)
H14: at (-0.672, -0.953, 2.379)
H15: at (0.908, -2.457, 0.914)
H16: at (1.585, 0.067, 2.983)

Double bonds: C3=C4, C7=O8

Angles: C1–S2–C3 100°, S2–C3–C4 123°, C3–C4–C5 123°, C4–C5–O6 113°, C4–C5–C7 109°, O6–C5–C7 110°, C5–C7–O8 122°

C5 [C@@H]: H14, O6, C7 clockwise seen from C4
C3=C4 E: S2 and C5 on opposite sides